## Calculated bond lengths and angles (isolated molecules, atoms numbered as in the SMILES, hydrogens last)

### C=C[C@H]1O[C@@H]1c1ccc(OC)cc1

bond: length (Å)
- C1=C2: 1.333
- C2-C3: 1.471
- C3-O4: 1.436
- O4-C5: 1.427
- C5-C6: 1.482
- C6:C7: 1.387
- C7:C8: 1.395
- C8:C9: 1.391
- C9-O10: 1.359
- O10-C11: 1.414
- C9:C12: 1.397
- C12:C13: 1.382
- C5-C3: 1.473
- C13:C6: 1.398
- C1-H14: 1.080
- C1-H15: 1.082
- C2-H16: 1.084
- C3-H17: 1.086
- C5-H18: 1.086
- C7-H19: 1.083
- C8-H20: 1.079
- C11-H21: 1.085
- C11-H22: 1.091
- C11-H23: 1.091
- C12-H24: 1.080
- C13-H25: 1.081

angle: value (degrees)
- C1-C2-C3: 123.1
- C2-C3-O4: 116.2
- C2-C3-C5: 121.5
- O4-C3-C5: 58.8
- C3-O4-C5: 61.9
- O4-C5-C6: 117.2
- O4-C5-C3: 59.3
- C6-C5-C3: 121.9
- C5-C6-C7: 120.2
- C5-C6-C13: 121.0
- C7-C6-C13: 118.8
- C6-C7-C8: 121.3
- C7-C8-C9: 119.3
- C8-C9-O10: 124.4

### C=C/C=C(/CC=C)C(=O)c1ccc(F)cc1

bond: length (Å)
- C1=C2: 1.339
- C2-C3: 1.454
- C3=C4: 1.345
- C4-C5: 1.507
- C5-C6: 1.503
- C6=C7: 1.332
- C4-C8: 1.501
- C8=O9: 1.218
- C8-C10: 1.489
- C10:C11: 1.395
- C11:C12: 1.389
- C12:C13: 1.383
- C13-F14: 1.340
- C13:C15: 1.386
- C15:C16: 1.385
- C16:C10: 1.398
- C1-H17: 1.080
- C1-H18: 1.082
- C2-H19: 1.083
- C3-H20: 1.086
- C5-H21: 1.091
- C5-H22: 1.091
- C6-H23: 1.085
- C7-H24: 1.080
- C7-H25: 1.082
- C11-H26: 1.080
- C12-H27: 1.080
- C15-H28: 1.080
- C16-H29: 1.080

angle: value (degrees)
- C1-C2-C3: 122.4
- C2-C3-C4: 126.6
- C3-C4-C5: 122.6
- C3-C4-C8: 123.3
- C5-C4-C8: 114.0
- C4-C5-C6: 111.1
- C5-C6-C7: 124.0
- C4-C8-O9: 118.9
- C4-C8-C10: 120.3
- O9-C8-C10: 120.7
- C8-C10-C11: 122.0
- C8-C10-C16: 118.4
- C11-C10-C16: 119.6
- C10-C11-C12: 120.5

### C=C/C=C(\CC=C)C(=O)c1ccc(F)cc1

bond: length (Å)
- C1=C2: 1.340
- C2-C3: 1.451
- C3=C4: 1.349
- C4-C5: 1.502
- C5-C6: 1.506
- C6=C7: 1.332
- C4-C8: 1.491
- C8=O9: 1.220
- C8-C10: 1.495
- C10:C11: 1.395
- C11:C12: 1.390
- C12:C13: 1.382
- C13-F14: 1.341
- C13:C15: 1.385
- C15:C16: 1.386
- C16:C10: 1.397
- C1-H17: 1.082
- C1-H18: 1.079
- C2-H19: 1.082
- C3-H20: 1.084
- C5-H21: 1.092
- C5-H22: 1.090
- C6-H23: 1.084
- C7-H24: 1.080
- C7-H25: 1.081
- C11-H26: 1.080
- C12-H27: 1.079
- C15-H28: 1.080
- C16-H29: 1.080

angle: value (degrees)
- C1-C2-C3: 122.3
- C2-C3-C4: 125.1
- C3-C4-C5: 123.8
- C3-C4-C8: 120.2
- C5-C4-C8: 115.7
- C4-C5-C6: 114.3
- C5-C6-C7: 126.0
- C4-C8-O9: 120.1
- C4-C8-C10: 120.6
- O9-C8-C10: 119.3
- C8-C10-C11: 122.9
- C8-C10-C16: 117.7
- C11-C10-C16: 119.3
- C10-C11-C12: 120.6

### CP(C)n1c(NN)nc2nnc(C(F)(F)F)nc21

bond: length (Å)
- C1-P2: 1.823
- P2-C3: 1.823
- P2-N4: 1.751
- N4:C5: 1.401
- C5-N6: 1.343
- N6-N7: 1.402
- C5:N8: 1.312
- N8:C9: 1.374
- C9:N10: 1.313
- N10:N11: 1.355
- N11:C12: 1.314
- C12-C13: 1.514
- C13-F14: 1.321
- C13-F15: 1.339
- C13-F16: 1.338
- C12:N17: 1.356
- N17:C18: 1.301
- C18:N4: 1.377
- C18:C9: 1.424
- C1-H19: 1.090
- C1-H20: 1.089
- C1-H21: 1.088
- C3-H22: 1.090
- C3-H23: 1.088
- C3-H24: 1.088
- N6-H25: 1.005
- N7-H26: 1.015
- N7-H27: 1.013

angle: value (degrees)
- C1-P2-C3: 100.8
- C1-P2-N4: 100.2
- C3-P2-N4: 100.1
- P2-N4-C5: 125.6
- P2-N4-C18: 130.8
- C5-N4-C18: 103.7
- N4-C5-N6: 120.3
- N4-C5-N8: 115.7
- N6-C5-N8: 124.0
- C5-N6-N7: 120.7
- C5-N8-C9: 103.6
- N8-C9-N10: 127.9
- N8-C9-C18: 110.5
- N10-C9-C18: 121.6

### C=CC/C=C/O[C@H](C=C)c1ccc(F)cc1

bond: length (Å)
- C1=C2: 1.333
- C2-C3: 1.505
- C3-C4: 1.496
- C4=C5: 1.333
- C5-O6: 1.361
- O6-C7: 1.416
- C7-C8: 1.501
- C8=C9: 1.330
- C7-C10: 1.516
- C10:C11: 1.390
- C11:C12: 1.392
- C12:C13: 1.381
- C13-F14: 1.343
- C13:C15: 1.385
- C15:C16: 1.388
- C16:C10: 1.393
- C1-H17: 1.081
- C1-H18: 1.083
- C2-H19: 1.085
- C3-H20: 1.094
- C3-H21: 1.094
- C4-H22: 1.081
- C5-H23: 1.082
- C7-H24: 1.097
- C8-H25: 1.083
- C9-H26: 1.080
- C9-H27: 1.079
- C11-H28: 1.083
- C12-H29: 1.080
- C15-H30: 1.080
- C16-H31: 1.081

angle: value (degrees)
- C1-C2-C3: 125.3
- C2-C3-C4: 113.7
- C3-C4-C5: 122.0
- C4-C5-O6: 128.3
- C5-O6-C7: 116.9
- O6-C7-C8: 108.1
- O6-C7-C10: 111.8
- C8-C7-C10: 110.4
- C7-C8-C9: 125.1
- C7-C10-C11: 120.7
- C7-C10-C16: 120.0
- C11-C10-C16: 119.3
- C10-C11-C12: 120.9
- C11-C12-C13: 118.2

### CC(=O)/C=C/C=C/CO

bond: length (Å)
- C1-C2: 1.508
- C2=O3: 1.217
- C2-C4: 1.476
- C4=C5: 1.344
- C5-C6: 1.449
- C6=C7: 1.341
- C7-C8: 1.493
- C8-O9: 1.422
- C1-H10: 1.090
- C1-H11: 1.090
- C1-H12: 1.085
- C4-H13: 1.083
- C5-H14: 1.084
- C6-H15: 1.085
- C7-H16: 1.085
- C8-H17: 1.093
- C8-H18: 1.089
- O9-H19: 0.959

angle: value (degrees)
- C1-C2-O3: 121.2
- C1-C2-C4: 119.2
- O3-C2-C4: 119.6
- C2-C4-C5: 124.5
- C4-C5-C6: 123.4
- C5-C6-C7: 123.4
- C6-C7-C8: 123.5
- C7-C8-O9: 111.8